Calculated effects of one substituent (isolated molecules, 298.15 K, from a machine-learned potential, ±0.5 kcal/mol)

**Bond dissociation enthalpy**

| substituent | molecule | product | bond dissociation enthalpy (kcal/mol) |
| --- | --- | --- | --- |
| ethyl | CCCNS(=O)(=O)CCc1ccccc1 | CCC[NH] + O=[S](=O)CCc1ccccc1 | 76.6 |
| mercapto | O=S(=O)(CCc1ccccc1)NCS | O=[S](=O)CCc1ccccc1 + [NH]CS | 74.2 |
| tert-butyl | CC(C)(C)CNS(=O)(=O)CCc1ccccc1 | CC(C)(C)C[NH] + O=[S](=O)CCc1ccccc1 | 77.0 |
| bromo | O=S(=O)(CCc1ccccc1)NCBr | O=[S](=O)CCc1ccccc1 + [NH]CBr | 77.0 |
| cyano | N#CCNS(=O)(=O)CCc1ccccc1 | N#CC[NH] + O=[S](=O)CCc1ccccc1 | 77.1 |
| methylthio | CSCNS(=O)(=O)CCc1ccccc1 | CSC[NH] + O=[S](=O)CCc1ccccc1 | 74.1 |
| isopropyl | CC(C)CNS(=O)(=O)CCc1ccccc1 | CC(C)C[NH] + O=[S](=O)CCc1ccccc1 | 76.7 |
| acetyl | CC(=O)CNS(=O)(=O)CCc1ccccc1 | CC(=O)C[NH] + O=[S](=O)CCc1ccccc1 | 75.4 |
| chloro | O=S(=O)(CCc1ccccc1)NCCl | O=[S](=O)CCc1ccccc1 + [NH]CCl | 76.7 |
| hydroxymethyl | O=S(=O)(CCc1ccccc1)NCCO | O=[S](=O)CCc1ccccc1 + [NH]CCO | 75.3 |
| methoxycarbonyl | COC(=O)CNS(=O)(=O)CCc1ccccc1 | COC(=O)C[NH] + O=[S](=O)CCc1ccccc1 | 74.2 |
| methyl | CCNS(=O)(=O)CCc1ccccc1 | CC[NH] + O=[S](=O)CCc1ccccc1 | 76.4 |
| methoxy | COCNS(=O)(=O)CCc1ccccc1 | COC[NH] + O=[S](=O)CCc1ccccc1 | 76.2 |
| nitro | O=[N+]([O-])CNS(=O)(=O)CCc1ccccc1 | [NH]C[N+](=O)[O-] + O=[S](=O)CCc1ccccc1 | 72.9 |
| carboxy | O=C(O)CNS(=O)(=O)CCc1ccccc1 | [NH]CC(=O)O + O=[S](=O)CCc1ccccc1 | 73.9 |
| H | CNS(=O)(=O)CCc1ccccc1 | C[NH] + O=[S](=O)CCc1ccccc1 | 73.8 |
| formyl | O=CCNS(=O)(=O)CCc1ccccc1 | [NH]CC=O + O=[S](=O)CCc1ccccc1 | 74.6 |
| carbamoyl | NC(=O)CNS(=O)(=O)CCc1ccccc1 | [NH]CC(N)=O + O=[S](=O)CCc1ccccc1 | 74.5 |
| fluoro | O=S(=O)(CCc1ccccc1)NCF | O=[S](=O)CCc1ccccc1 + [NH]CF | 76.6 |
| vinyl | C=CCNS(=O)(=O)CCc1ccccc1 | C=CC[NH] + O=[S](=O)CCc1ccccc1 | 76.8 |

| substituent | molecule | product | bond dissociation enthalpy (kcal/mol) |
| --- | --- | --- | --- |
| methoxycarbonyl | COC(=O)c1cc(F)ccn1 | COC(=O)c1[c]c(F)ccn1 + [H] | 117.4 |
| cyano | N#Cc1cc(F)ccn1 | N#Cc1[c]c(F)ccn1 + [H] | 117.2 |
| isopropyl | CC(C)c1cc(F)ccn1 | CC(C)c1[c]c(F)ccn1 + [H] | 115.3 |
| formyl | O=Cc1cc(F)ccn1 | O=Cc1[c]c(F)ccn1 + [H] | 117.8 |
| H | Fc1ccncc1 | Fc1[c]cncc1 + [H] | 115.7 |
| methylthio | CSc1cc(F)ccn1 | CSc1[c]c(F)ccn1 + [H] | 116.2 |
| carbamoyl | NC(=O)c1cc(F)ccn1 | NC(=O)c1[c]c(F)ccn1 + [H] | 118.3 |
| acetamido | CC(=O)Nc1cc(F)ccn1 | CC(=O)Nc1[c]c(F)ccn1 + [H] | 116.4 |
| benzyl | Fc1ccnc(Cc2ccccc2)c1 | Fc1[c]c(Cc2ccccc2)ncc1 + [H] | 115.4 |
| fluoro | Fc1ccnc(F)c1 | Fc1[c]c(F)ncc1 + [H] | 117.7 |
| ethyl | CCc1cc(F)ccn1 | CCc1[c]c(F)ccn1 + [H] | 115.2 |
| acetoxy | CC(=O)Oc1cc(F)ccn1 | CC(=O)Oc1[c]c(F)ccn1 + [H] | 117.1 |
| dimethylamino | CN(C)c1cc(F)ccn1 | CN(C)c1[c]c(F)ccn1 + [H] | 113.9 |
| aminomethyl | NCc1cc(F)ccn1 | NCc1[c]c(F)ccn1 + [H] | 115.7 |
| amino | Nc1cc(F)ccn1 | Nc1[c]c(F)ccn1 + [H] | 115.6 |
| methylsulfonyl | CS(=O)(=O)c1cc(F)ccn1 | CS(=O)(=O)c1[c]c(F)ccn1 + [H] | 118.5 |
| bromo | Fc1ccnc(Br)c1 | Fc1[c]c(Br)ncc1 + [H] | 116.8 |
| hydroxy | Oc1cc(F)ccn1 | Oc1[c]c(F)ccn1 + [H] | 117.5 |
| ethynyl | C#Cc1cc(F)ccn1 | C#Cc1[c]c(F)ccn1 + [H] | 116.4 |
| trifluoromethyl | Fc1ccnc(C(F)(F)F)c1 | Fc1[c]c(C(F)(F)F)ncc1 + [H] | 117.1 |

**Proton affinity**

| substituent | molecule | product | proton affinity (kcal/mol) |
| --- | --- | --- | --- |
| methoxy | COC1CCN(N)C(=O)C1 | COC1CCN(N)C(=[OH+])C1 | 224.0 |
| trifluoromethyl | NN1CCC(C(F)(F)F)CC1=O | NN1CCC(C(F)(F)F)CC1=[OH+] | 215.5 |
| methoxycarbonyl | COC(=O)C1CCN(N)C(=O)C1 | COC(=O)C1CCN(N)C(=[OH+])C1 | 225.0 |
| bromo | NN1CCC(Br)CC1=O | NN1CCC(Br)CC1=[OH+] | 219.3 |
| mercapto | NN1CCC(S)CC1=O | NN1CCC(S)CC1=[OH+] | 220.8 |
| formyl | NN1CCC(C=O)CC1=O | NN1CCC(C=O)CC1=[OH+] | 222.0 |
| carbamoyl | NC(=O)C1CCN(N)C(=O)C1 | NC(=O)C1CCN(N)C(=[OH+])C1 | 227.0 |
| tert-butyl | CC(C)(C)C1CCN(N)C(=O)C1 | CC(C)(C)C1CCN(N)C(=[OH+])C1 | 224.7 |
| benzyl | NN1CCC(Cc2ccccc2)CC1=O | NN1CCC(Cc2ccccc2)CC1=[OH+] | 220.7 |
| amino | NC1CCN(N)C(=O)C1 | NC1CCN(N)C(=[OH+])C1 | 225.3 |
| methylsulfonyl | CS(=O)(=O)C1CCN(N)C(=O)C1 | CS(=O)(=O)C1CCN(N)C(=[OH+])C1 | 221.9 |
| aminomethyl | NCC1CCN(N)C(=O)C1 | NCC1CCN(N)C(=[OH+])C1 | 224.9 |
| methylthio | CSC1CCN(N)C(=O)C1 | CSC1CCN(N)C(=[OH+])C1 | 223.2 |
| ethyl | CCC1CCN(N)C(=O)C1 | CCC1CCN(N)C(=[OH+])C1 | 223.6 |
| cyclopropyl | NN1CCC(C2CC2)CC1=O | NN1CCC(C2CC2)CC1=[OH+] | 223.8 |
| dimethylamino | CN(C)C1CCN(N)C(=O)C1 | CN(C)C1CCN(N)C(=[OH+])C1 | 225.9 |
| nitro | NN1CCC([N+](=O)[O-])CC1=O | NN1CCC([N+](=O)[O-])CC1=[OH+] | 216.0 |
| ethynyl | C#CC1CCN(N)C(=O)C1 | C#CC1CCN(N)C(=[OH+])C1 | 222.0 |
| acetyl | CC(=O)C1CCN(N)C(=O)C1 | CC(=O)C1CCN(N)C(=[OH+])C1 | 225.1 |
| isopropyl | CC(C)C1CCN(N)C(=O)C1 | CC(C)C1CCN(N)C(=[OH+])C1 | 224.2 |